# Conformers (calculated, gas phase, atoms numbered as in the SMILES, hydrogens last, machine-learned potential, ±0.4 kJ/mol)

## O=C(O)CCC(=O)NCCCO

conformer: shape | ΔE (kJ/mol)
1: O1-C2-O3-H13 -1°; O1-C2-C4-C5 4°; C2-C4-C5-C6 66°; C4-C5-C6-O7 35°; C5-C6-N8-C9 174°; hydrogen bond N8-H···O12 2.12 Å | 0.00
2: O1-C2-O3-H13 178°; O1-C2-C4-C5 -118°; C2-C4-C5-C6 -83°; C4-C5-C6-O7 26°; C5-C6-N8-C9 -175°; hydrogen bond O3-H···O7 1.70 Å | 1.65
3: O1-C2-O3-H13 180°; O1-C2-C4-C5 -5°; C2-C4-C5-C6 -79°; C4-C5-C6-O7 -95°; C5-C6-N8-C9 -175°; hydrogen bond N8-H···O1 2.14 Å; hydrogen bond O12-H···O7 1.93 Å | 2.83
4: O1-C2-O3-H13 179°; O1-C2-C4-C5 -121°; C2-C4-C5-C6 -84°; C4-C5-C6-O7 30°; C5-C6-N8-C9 -179°; hydrogen bond O3-H···O7 1.70 Å | 3.68
5: O1-C2-O3-H13 -1°; O1-C2-C4-C5 11°; C2-C4-C5-C6 82°; C4-C5-C6-O7 98°; C5-C6-N8-C9 173°; hydrogen bond N8-H···O1 2.21 Å | 4.61

## CS[C@@H]1CCCC[C@@H]1F

1: C1-S2-C3-C4 52°; S2 on C3 equatorial; F9 on C8 axial | 0.00
2: C1-S2-C3-C4 -77°; S2 on C3 equatorial; F9 on C8 axial | 2.46
3: C1-S2-C3-C4 66° | 22.60
4: C1-S2-C3-C4 -163° | 24.15
5: C1-S2-C3-C4 -165° | 25.71

## CS[C@@H]1CCCC[C@H]1F

1: C1-S2-C3-C4 -161°; S2 on C3 equatorial; F9 on C8 equatorial | 0.00
2: C1-S2-C3-C4 -161°; S2 on C3 axial; F9 on C8 axial | 2.24
3: C1-S2-C3-C4 -65°; S2 on C3 equatorial; F9 on C8 equatorial | 6.57
4: C1-S2-C3-C4 73°; S2 on C3 equatorial; F9 on C8 equatorial | 7.17
5: C1-S2-C3-C4 43°; S2 on C3 axial; F9 on C8 axial | 17.29

## COC(CCc1ccccc1)(OC)[S@@](C)=O

1: C1-O2-C3-C4 40°; O2-C3-C4-C5 171°; C3-C4-C5-C6 178°; C4-C5-C6-C7 95°; O2-C3-O12-C13 -64° | 0.00
2: C1-O2-C3-C4 -176°; O2-C3-C4-C5 66°; C3-C4-C5-C6 -71°; C4-C5-C6-C7 108°; O2-C3-O12-C13 62° | 6.16
3: C1-O2-C3-C4 168°; O2-C3-C4-C5 -68°; C3-C4-C5-C6 180°; C4-C5-C6-C7 93°; O2-C3-O12-C13 -177° | 6.88
4: C1-O2-C3-C4 70°; O2-C3-C4-C5 36°; C3-C4-C5-C6 63°; C4-C5-C6-C7 -115°; O2-C3-O12-C13 170° | 7.49
5: C1-O2-C3-C4 -177°; O2-C3-C4-C5 -66°; C3-C4-C5-C6 174°; C4-C5-C6-C7 92°; O2-C3-O12-C13 -60° | 10.53

## CCOc1ccc2c(c1)COCCCC2

1: C1-C2-O3-C4 179°; C2-O3-C4-C5 -179° | 0.00
2: C1-C2-O3-C4 179°; C2-O3-C4-C5 -177° | 14.64
3: C1-C2-O3-C4 180°; C2-O3-C4-C5 2° | 15.06
4: C1-C2-O3-C4 -179°; C2-O3-C4-C5 178° | 18.15
5: C1-C2-O3-C4 -179°; C2-O3-C4-C5 178° | 19.69

## N#Cc1ccc(C[C@@H](Cl)C(N)=O)cc1

1: C5-C6-C7-C8 95°; C6-C7-C8-Cl9 -65°; C7-C8-C10-N11 -122°; C8-C10-N11-H20 1° | 0.00
2: C5-C6-C7-C8 79°; C6-C7-C8-Cl9 66°; C7-C8-C10-N11 -117°; C8-C10-N11-H20 -6° | 4.20
3: C5-C6-C7-C8 95°; C6-C7-C8-Cl9 167°; C7-C8-C10-N11 162°; C8-C10-N11-H20 17° | 8.64
4: C5-C6-C7-C8 95°; C6-C7-C8-Cl9 177°; C7-C8-C10-N11 -81°; C8-C10-N11-H20 -23° | 10.19